Enthalpies of isomers (computed, gas phase, 298.15 K)

C13H19NO (±0.7 kcal/mol):

isomer	ΔH relative to the lowest isomer listed (kcal/mol)
CCC(=O)Nc1cccc(C(C)(C)C)c1	0.0
NC[C@@H]1CCC[C@H](Cc2ccccc2)O1	19.0
CC(C)[C@@H]1CCC[C@H]1Oc1cccnc1	25.1
CN(C)[C@@H]1CCC[C@H](c2ccccc2)O1	28.3

C10H16N4OS (±0.3 kcal/mol):

isomer	ΔH relative to the lowest isomer listed (kcal/mol)
CN(c1cocn1)[C@@]12CNCC[C@@H]1SNC2	0.0
CN(c1cocn1)[C@@]12CNCC[C@H]1SNC2	5.6

C11H19F3N2 (±0.3 kcal/mol):

isomer	ΔH relative to the lowest isomer listed (kcal/mol)
NC[C@@H]1NCC[C@H]2[C@@H]1CCC[C@H]2C(F)(F)F	0.0
NC[C@@H]1NCC[C@@H]2[C@@H]1CCC[C@H]2C(F)(F)F	2.4
NC[C@@H]1NCC[C@@H]2[C@H]1CCC[C@@H]2C(F)(F)F	2.9
NC[C@@H]1NCC[C@@H]2[C@@H]1CCC[C@@H]2C(F)(F)F	8.6

C3H7OP (±0.2 kcal/mol):

isomer	ΔH relative to the lowest isomer listed (kcal/mol)
C=CC[P@@H]O	0.0
CC(=O)CP	1.7
PC[C@@H]1CO1	31.3

C6H9FS (±0.4 kcal/mol):

isomer	ΔH relative to the lowest isomer listed (kcal/mol)
C=C(/C=C/SC)CF	0.0
C=C[C@@H](C)S/C=C\F	3.6
FCC(=S)C1CCC1	4.9
C=CS[C@@H](C=C)CF	5.7
FC/C=C(\S)C1CC1	6.8
FCC(=S)CC1CC1	7.9
CS[C@@H]1C=C(CF)C1	10.8
CSC=C=CCCF	13.0

C10H13NOS (±0.6 kcal/mol):

isomer	ΔH relative to the lowest isomer listed (kcal/mol)
CCCNC(=O)c1cccc(S)c1	0.0
c1cc(CO[C@@H]2CCSC2)ccn1	25.4
c1ccc(N[C@@H]2COCSC2)cc1	25.4
C=Cc1ccnc(CCO)c1SC	28.8